Bond lengths and angles, calculated (gas phase, atoms numbered as in the SMILES, hydrogens last):

O=C(NCOc1cnnc(S)n1)[C@@H]1CC[C@@H]2OCCC[C@@H]21

bond,length (Å)
O1=C2,1.213
C2-N3,1.379
N3-C4,1.414
C4-O5,1.454
O5-C6,1.324
C6:C7,1.413
C7:N8,1.312
N8:N9,1.346
N9:C10,1.323
C10-S11,1.751
C10:N12,1.348
C2-C13,1.510
C13-C14,1.524
C14-C15,1.525
C15-C16,1.522
C16-O17,1.416
O17-C18,1.419
C18-C19,1.537
C19-C20,1.522
C20-C21,1.528
N12:C6,1.313
C21-C13,1.558
C21-C16,1.559

angle,value (degrees)
O1-C2-N3,121.9
O1-C2-C13,124.4
N3-C2-C13,113.7
C2-N3-C4,121.1
N3-C4-O5,113.2
C4-O5-C6,116.5
O5-C6-C7,117.7
O5-C6-N12,121.6
C7-C6-N12,120.8
C6-C7-N8,120.9
C7-N8-N9,119.3
N8-N9-C10,117.2
N9-C10-S11,118.1
N9-C10-N12,127.4

COc1ccc(/C=C/[C@@H](O)c2ccncc2)cc1

bond,length (Å)
C1-O2,1.415
O2-C3,1.357
C3:C4,1.390
C4:C5,1.394
C5:C6,1.392
C6-C7,1.464
C7=C8,1.339
C8-C9,1.498
C9-O10,1.422
C9-C11,1.510
C11:C12,1.388
C12:C13,1.392
C13:N14,1.334
N14:C15,1.337
C15:C16,1.387
C6:C17,1.404
C17:C18,1.379
C18:C3,1.399
C16:C11,1.393

angle,value (degrees)
C1-O2-C3,116.9
O2-C3-C4,124.6
O2-C3-C18,115.7
C4-C3-C18,119.7
C3-C4-C5,119.2
C4-C5-C6,122.0
C5-C6-C7,119.3
C5-C6-C17,117.7
C7-C6-C17,123.0
C6-C7-C8,126.9
C7-C8-C9,122.8
C8-C9-O10,110.9
C8-C9-C11,111.4
O10-C9-C11,108.0

COc1ccc(/C=C\[C@@H](O)c2ccncc2)cc1

bond,length (Å)
C1-O2,1.415
O2-C3,1.357
C3:C4,1.393
C4:C5,1.391
C5:C6,1.395
C6-C7,1.470
C7=C8,1.340
C8-C9,1.498
C9-O10,1.426
C9-C11,1.511
C11:C12,1.392
C12:C13,1.390
C13:N14,1.335
N14:C15,1.336
C15:C16,1.389
C6:C17,1.403
C17:C18,1.383
C18:C3,1.396
C16:C11,1.391

angle,value (degrees)
C1-O2-C3,116.9
O2-C3-C4,124.5
O2-C3-C18,115.9
C4-C3-C18,119.6
C3-C4-C5,119.3
C4-C5-C6,122.0
C5-C6-C7,118.6
C5-C6-C17,117.5
C7-C6-C17,123.9
C6-C7-C8,128.5
C7-C8-C9,127.2
C8-C9-O10,109.7
C8-C9-C11,112.9
O10-C9-C11,107.3

Cl[C@@H]1CCNC1

bond,length (Å)
Cl1-C2,1.795
C2-C3,1.533
C3-C4,1.531
C4-N5,1.464
N5-C6,1.462
C6-C2,1.550

angle,value (degrees)
Cl1-C2-C3,111.7
Cl1-C2-C6,110.7
C3-C2-C6,104.5
C2-C3-C4,103.2
C3-C4-N5,105.1
C4-N5-C6,104.1
N5-C6-C2,107.2

O=C(Nc1ccccc1)NC1CNC1

bond,length (Å)
O1=C2,1.220
C2-N3,1.367
N3-C4,1.404
C4:C5,1.399
C5:C6,1.386
C6:C7,1.391
C7:C8,1.389
C8:C9,1.392
C2-N10,1.383
N10-C11,1.437
C11-C12,1.551
C12-N13,1.483
N13-C14,1.483
C9:C4,1.396
C14-C11,1.550

angle,value (degrees)
O1-C2-N3,125.0
O1-C2-N10,119.5
N3-C2-N10,115.5
C2-N3-C4,127.0
N3-C4-C5,116.1
N3-C4-C9,124.5
C5-C4-C9,119.4
C4-C5-C6,120.6
C5-C6-C7,120.2
C6-C7-C8,119.0
C7-C8-C9,121.5
C8-C9-C4,119.2
C2-N10-C11,131.1
N10-C11-C12,118.2

CC(=O)n1cncc1C#CCO[C@@H]1CCC[C@@H]1C(C)(C)C

bond,length (Å)
C1-C2,1.496
C2=O3,1.204
C2-N4,1.421
N4:C5,1.377
C5:N6,1.303
N6:C7,1.377
C7:C8,1.369
C8-C9,1.413
C9#C10,1.208
C10-C11,1.459
C11-O12,1.411
O12-C13,1.428
C13-C14,1.537
C14-C15,1.548
C15-C16,1.532
C16-C17,1.530
C17-C18,1.542
C18-C19,1.531
C18-C20,1.529
C18-C21,1.528
C8:N4,1.401
C17-C13,1.529

angle,value (degrees)
C1-C2-O3,123.9
C1-C2-N4,117.5
O3-C2-N4,118.6
C2-N4-C5,122.0
C2-N4-C8,132.2
C5-N4-C8,105.8
N4-C5-N6,112.7
C5-N6-C7,105.3
N6-C7-C8,111.2
C7-C8-C9,128.9
C7-C8-N4,105.0
C9-C8-N4,126.1
C8-C9-C10,178.0
C9-C10-C11,178.3